Relaxed molecules, computed positions (Å). Atoms in the order of the SMILES, hydrogens last

**O=C(/C=C\c1ccccc1)CC(F)F**

Double bonds: O1=C2, C3=C4
Aromatic bonds: C5:C6, C5:C10, C6:C7, C7:C8, C8:C9, C9:C10

C3=C4 Z: C2 and C5 on the same side

O1: at (-1.10, 2.77, -1.50)
C2: at (-0.95, 2.01, -0.56)
C3: at (-2.08, 1.15, -0.12)
C4: at (-2.05, -0.14, 0.25)
C5: at (-0.90, -1.05, 0.21)
C6: at (0.05, -1.00, -0.81)
C7: at (1.13, -1.87, -0.81)
C8: at (1.27, -2.82, 0.20)
C9: at (0.32, -2.89, 1.21)
C10: at (-0.77, -2.03, 1.21)
C11: at (0.32, 2.03, 0.26)
C12: at (1.50, 2.53, -0.53)
F13: at (2.57, 2.70, 0.30)
F14: at (1.86, 1.59, -1.45)
H15: at (-3.04, 1.66, -0.14)
H16: at (-2.98, -0.58, 0.59)
H17: at (-0.06, -0.29, -1.61)
H18: at (1.86, -1.81, -1.61)
H19: at (2.11, -3.50, 0.19)
H20: at (0.42, -3.63, 1.99)
H21: at (-1.51, -2.09, 1.99)
H22: at (0.56, 1.06, 0.70)
H23: at (0.15, 2.73, 1.09)
H24: at (1.32, 3.46, -1.06)

**O=C(/C=C(\O)F)CCCl**

Double bonds: O1=C2, C3=C4

C3=C4 E: C2 and F6 on opposite sides

O1: at (0.92, -0.56, -0.97)
C2: at (0.21, -0.28, 0.02)
C3: at (0.77, 0.18, 1.25)
C4: at (2.13, 0.32, 1.30)
O5: at (2.94, 0.06, 0.33)
F6: at (2.73, 0.75, 2.38)
C7: at (-1.29, -0.47, -0.08)
C8: at (-1.82, 0.05, -1.40)
Cl9: at (-1.67, 1.83, -1.48)
H10: at (0.17, 0.44, 2.11)
H11: at (2.32, -0.25, -0.43)
H12: at (-1.48, -1.54, -0.03)
H13: at (-1.79, 0.01, 0.75)
H14: at (-1.25, -0.35, -2.23)
H15: at (-2.88, -0.18, -1.52)

**C#Cc1cc(Oc2ccccc2)on1**

Triple bond: C1#C2
Aromatic bonds: C3:C4, C3:N14, C4:C5, C5:O13, C7:C8, C7:C12, C8:C9, C9:C10, C10:C11, C11:C12, O13:N14

C1: at (-0.26, 2.75, -4.28)
C2: at (-0.63, 1.86, -3.56)
C3: at (-1.03, 0.82, -2.68)
C4: at (-0.46, 0.50, -1.42)
C5: at (-1.21, -0.56, -1.03)
O6: at (-1.23, -1.35, 0.04)
C7: at (-0.28, -1.03, 1.02)
C8: at (-0.59, -0.07, 1.97)
C9: at (0.34, 0.22, 2.96)
C10: at (1.56, -0.45, 2.98)
C11: at (1.85, -1.41, 2.02)
C12: at (0.93, -1.71, 1.03)
O13: at (-2.14, -0.87, -1.93)
N14: at (-2.03, 0.02, -3.00)
H15: at (0.06, 3.54, -4.92)
H16: at (0.35, 0.97, -0.91)
H17: at (-1.55, 0.44, 1.92)
H18: at (0.11, 0.96, 3.71)
H19: at (2.28, -0.23, 3.76)
H20: at (2.80, -1.94, 2.05)
H21: at (1.12, -2.45, 0.27)

**C[Si](C)(C)CC(=O)/N=C\[C@@H]1CO1**

Double bonds: C6=O7, N8=C9

N8=C9 Z: C6 and C10 on the same side

C1: at (1.61, -1.21, -0.21)
Si2: at (1.46, 0.63, -0.47)
C3: at (2.47, 1.56, 0.80)
C4: at (2.04, 1.07, -2.19)
C5: at (-0.34, 1.18, -0.36)
C6: at (-1.05, 0.72, 0.88)
O7: at (-0.48, 0.38, 1.90)
N8: at (-2.45, 0.88, 0.87)
C9: at (-3.27, -0.05, 0.65)
C10: at (-2.94, -1.45, 0.28)
C11: at (-1.99, -2.24, 1.09)
O12: at (-1.61, -1.68, -0.17)
H13: at (1.00, -1.76, -0.92)
H14: at (1.29, -1.48, 0.80)
H15: at (2.65, -1.53, -0.33)
H16: at (3.52, 1.28, 0.73)
H17: at (2.39, 2.64, 0.65)
H18: at (2.12, 1.33, 1.80)
H19: at (1.94, 2.14, -2.38)
H20: at (1.47, 0.54, -2.95)
H21: at (3.10, 0.81, -2.32)
H22: at (-0.91, 0.86, -1.24)
H23: at (-0.38, 2.28, -0.37)
H24: at (-4.33, 0.18, 0.71)
H25: at (-3.70, -1.98, -0.27)
H26: at (-2.09, -3.32, 1.09)
H27: at (-1.53, -1.77, 1.95)

**COP(=O)(OC)Oc1ccc(CO)o1**

Double bond: P3=O4
Aromatic bonds: C8:C9, C8:O14, C9:C10, C10:C11, C11:O14

C1: at (-0.77, -0.94, 3.33)
O2: at (-0.75, -0.12, 2.15)
P3: at (-1.50, -0.62, 0.87)
O4: at (-1.44, -2.04, 0.60)
O5: at (-2.92, 0.01, 1.01)
C6: at (-3.94, -0.38, 0.07)
O7: at (-0.87, 0.32, -0.26)
C8: at (0.36, 0.07, -0.76)
C9: at (1.09, -1.05, -0.97)
C10: at (2.31, -0.58, -1.55)
C11: at (2.22, 0.76, -1.66)
C12: at (3.11, 1.84, -2.15)
O13: at (3.60, 2.68, -1.12)
O14: at (1.00, 1.18, -1.17)
H15: at (0.00, -0.54, 3.98)
H16: at (-0.54, -1.97, 3.07)
H17: at (-1.74, -0.87, 3.81)
H18: at (-3.73, 0.09, -0.89)
H19: at (-3.96, -1.46, -0.04)
H20: at (-4.88, -0.02, 0.46)
H21: at (0.78, -2.06, -0.74)
H22: at (3.16, -1.18, -1.85)
H23: at (2.59, 2.43, -2.91)
H24: at (3.98, 1.38, -2.61)
H25: at (2.84, 3.06, -0.67)

**CC/C=N\OC(=O)Cc1ccc(Cl)cc1**

Double bonds: C3=N4, C6=O7
Aromatic bonds: C9:C10, C9:C15, C10:C11, C11:C12, C12:C14, C14:C15

C3=N4 Z: C2 and O5 on the same side

C1: at (-0.77, -1.40, -1.66)
C2: at (-1.21, -2.34, -0.54)
C3: at (-2.49, -1.88, 0.09)
N4: at (-2.64, -0.95, 0.96)
O5: at (-1.36, -0.44, 1.30)
C6: at (-1.41, 0.77, 1.92)
O7: at (-2.40, 1.39, 2.16)
C8: at (0.01, 1.22, 2.21)
C9: at (0.85, 1.19, 0.96)
C10: at (0.65, 2.14, -0.04)
C11: at (1.37, 2.09, -1.23)
C12: at (2.31, 1.09, -1.41)
Cl13: at (3.20, 1.01, -2.89)
C14: at (2.54, 0.14, -0.42)
C15: at (1.81, 0.20, 0.76)
H16: at (-1.54, -1.33, -2.44)
H17: at (0.14, -1.76, -2.13)
H18: at (-0.58, -0.40, -1.27)
H19: at (-0.43, -2.39, 0.22)
H20: at (-1.37, -3.34, -0.93)
H21: at (-3.43, -2.32, -0.21)
H22: at (-0.05, 2.22, 2.63)
H23: at (0.43, 0.55, 2.96)
H24: at (-0.09, 2.91, 0.10)
H25: at (1.21, 2.82, -2.01)
H26: at (3.28, -0.63, -0.58)
H27: at (1.98, -0.54, 1.52)

**O=[N+]([O-])[C@@H](Br)CCc1ccco1**

Double bond: O1=N2
Aromatic bonds: C8:C9, C8:O12, C9:C10, C10:C11, C11:O12

C4 [C@@H]: H13, Br5, C6 clockwise seen from N2

O1: at (-0.69, -1.86, 2.96)
N2: at (-0.14, -2.31, 1.97)
O3: at (-0.03, -3.49, 1.68)
C4: at (0.45, -1.30, 1.03)
Br5: at (2.37, -1.39, 1.19)
C6: at (-0.02, -1.57, -0.38)
C7: at (0.43, -0.48, -1.36)
C8: at (0.01, 0.88, -0.94)
C9: at (0.69, 1.99, -0.57)
C10: at (-0.29, 2.97, -0.22)
C11: at (-1.49, 2.37, -0.39)
O12: at (-1.33, 1.09, -0.83)
H13: at (0.15, -0.33, 1.41)
H14: at (0.33, -2.55, -0.70)
H15: at (-1.11, -1.60, -0.35)
H16: at (1.51, -0.49, -1.46)
H17: at (0.01, -0.71, -2.34)
H18: at (1.77, 2.10, -0.55)
H19: at (-0.12, 3.98, 0.12)
H20: at (-2.51, 2.70, -0.26)

**CC[C@@H]1C[C@@H]1/C=C/C(C)=O**

Double bonds: C6=C7, C8=O10

C6=C7 E: C5 and C8 on opposite sides

C1: at (-1.73, -1.72, -0.89)
C2: at (-2.16, -0.38, -0.30)
C3: at (-1.74, -0.23, 1.14)
C4: at (-1.43, 1.11, 1.72)
C5: at (-0.30, 0.12, 1.51)
C6: at (0.70, 0.37, 0.46)
C7: at (1.98, 0.00, 0.56)
C8: at (2.99, 0.25, -0.49)
C9: at (2.57, 0.94, -1.77)
O10: at (4.14, -0.12, -0.33)
H11: at (-2.16, -2.55, -0.31)
H12: at (-2.05, -1.83, -1.92)
H13: at (-0.65, -1.83, -0.85)
H14: at (-3.24, -0.28, -0.36)
H15: at (-1.74, 0.43, -0.90)
H16: at (-2.20, -0.94, 1.81)
H17: at (-1.72, 1.33, 2.73)
H18: at (-1.46, 1.96, 1.04)
H19: at (0.08, -0.36, 2.40)
H20: at (0.36, 0.88, -0.43)
H21: at (2.36, -0.50, 1.44)
H22: at (1.79, 0.38, -2.27)
H23: at (2.18, 1.94, -1.55)
H24: at (3.44, 1.03, -2.42)